# Torsional profiles of CO[C@@H]1O[C@@H]1O (computed, gas phase, the rest relaxed at each angle, atoms numbered as in the SMILES, hydrogens last, from a machine-learned potential, ±0.4 kJ/mol)

C1-O2-C3-O4 angle (degrees),energy (kJ/mol)
0,21.4
30,28.1
60,29.3
90,33.4
120,29.9
150,12.9
180,9.9
210,12.4
240,9.1
270,1.4
300,1.9
330,12.5